Bond strengths of CC(=O)OCOc1cccc([N+](=O)[O-])c1, calculated (gas phase, 298.15 K, ±0.6 kcal/mol):

bond,radicals formed,bond dissociation enthalpy (kcal/mol)
C-C,[CH3] (methyl radical) + O=[C]OCOc1cccc([N+](=O)[O-])c1,95.3
C-O,C[C]=O (acetyl radical) + [O]COc1cccc([N+](=O)[O-])c1,97.6
C-O,CC([O])=O + [CH2]Oc1cccc([N+](=O)[O-])c1,90.0
C-O,[CH2]OC(C)=O + [O]c1cccc([N+](=O)[O-])c1,72.0
C-O,CC(=O)OC[O] + O=[N+]([O-])c1c[c]ccc1,100.5
C-H,[CH2]C(=O)OCOc1cccc([N+](=O)[O-])c1 + [H] (hydrogen atom),98.6
C-H,CC(=O)O[CH]Oc1cccc([N+](=O)[O-])c1 + [H] (hydrogen atom),100.0
C-H,CC(=O)OCOc1[c]ccc([N+](=O)[O-])c1 + [H] (hydrogen atom),114.2
C-H,CC(=O)OCOc1c[c]cc([N+](=O)[O-])c1 + [H] (hydrogen atom),113.6
C-H,CC(=O)OCOc1cc[c]c([N+](=O)[O-])c1 + [H] (hydrogen atom),116.4
C-H,CC(=O)OCOc1[c]c([N+](=O)[O-])ccc1 + [H] (hydrogen atom),116.0
C-N,CC(=O)OCOc1c[c]ccc1 + O=[N+][O-],73.5